Calculated positions (Å), relaxed molecules. Atoms in no particular order

atom  x (Å)   y (Å)   z (Å)
C1    -1.479  1.377   -0.736
H2    0.102   -0.709  3.654
H3    -0.888  -2.573  -1.391
C4    -0.064  0.583   1.951
C5    -0.898  -1.680  -0.761
F6    3.184   -1.225  4.251
C7    2.520   -1.834  3.260
F8    3.412   -2.565  2.584
Si9   -1.263  -0.173  -1.798
C10   0.535   1.036   0.776
C11   1.792   0.557   0.426
H12   -1.967  2.134   -1.355
H13   -1.032  0.968   2.245
H14   -3.700  -0.568  -1.987
C15   -0.540  3.228   0.594
H16   -3.130  0.442   -3.316
C17   -2.882  -0.420  -2.693
H18   -2.178  1.155   0.075
F19   1.659   -2.681  3.832
H20   2.272   0.914   -0.476
H21   -0.057  1.035   -3.603
H22   0.168   -0.705  -3.741
C23   1.821   -0.844  2.375
H24   0.069   -1.615  -0.259
N25   -0.844  4.183   1.171
C26   0.572   -0.354  2.749
C27   2.438   -0.385  1.220
H28   1.085   0.200   -2.545
H29   -1.662  -1.825  0.004
H30   0.473   2.284   -0.945
H31   3.409   -0.762  0.937
C32   -0.201  1.997   -0.134
C33   0.112   0.121   -3.031
H34   -2.839  -1.297  -3.338

SMILES: C[Si](C)(C)C[C@@H](C#N)c1ccc(C(F)(F)F)cc1

---

atom  x (Å)   y (Å)   z (Å)
O1    0.726   -0.908  1.830
H2    2.019   -3.920  -1.761
C3    3.000   -1.574  0.152
H4    0.483   0.462   -1.666
C5    -1.939  1.897   0.967
C6    2.458   0.782   -0.823
C7    0.355   1.039   0.399
C8    -3.115  -0.400  -0.065
C9    -1.736  -0.262  -0.074
H10   2.981   -2.140  1.085
O11   2.655   -3.496  -1.170
H12   0.648   1.914   0.992
H13   0.851   2.167   -1.407
C14   -3.912  0.621   0.459
N15   -6.493  0.377   0.461
H16   3.060   1.672   -0.649
H17   -3.943  2.557   1.385
O18   1.064   -1.925  -1.241
C19   -5.340  0.485   0.462
H20   3.192   0.273   1.160
H21   -1.119  -1.054  -0.476
C22   -3.322  1.772   0.978
H23   2.845   0.302   -1.721
H24   4.026   -1.601  -0.214
C25   0.974   1.166   -0.999
C26   -1.134  0.890   0.439
H27   -1.481  2.790   1.371
C28   2.124   -2.313  -0.819
H29   -3.580  -1.291  -0.458
C30   1.129   -0.127  1.007
C31   2.530   -0.151  0.400

SMILES: N#Cc1ccc([C@@H]2CC[C@H](CC(=O)O)C2=O)cc1

---

atom  x (Å)   y (Å)   z (Å)
H1    -0.169  1.064   -0.900
H2    -0.099  -2.194  -2.650
C3    -0.023  0.113   0.957
H4    -2.792  -1.425  -0.455
O5    -1.227  -0.828  -1.677
C6    -2.024  -0.650  -0.533
H7    -1.423  -2.892  -1.686
H8    2.779   3.280   -0.855
C9    0.400   0.986   0.018
O10   -1.713  -1.333  1.716
F11   1.991   -0.494  2.019
H12   2.179   1.795   0.999
C13   0.708   -0.091  2.253
H14   0.226   -0.830  2.884
C15   1.572   1.833   0.106
F16   0.794   1.077   2.950
H17   0.039   -2.275  -0.882
C18   -1.262  -0.677  0.793
H19   1.305   2.692   -1.803
H20   -2.512  0.319   -0.634
C21   1.905   2.647   -0.904
C22   -0.649  -2.120  -1.717

SMILES: C=C/C=C(/C(=O)COC)C(F)F

---

atom  x (Å)   y (Å)   z (Å)
C1    1.324   0.527   0.056
H2    3.330   2.004   0.794
O3    0.589   -1.464  1.016
H4    -0.906  -2.782  0.423
C5    -1.607  1.295   -0.316
H6    1.911   3.033   0.467
O7    -1.048  2.364   -0.440
H8    -0.861  0.749   1.613
O9    -0.206  -0.949  -1.108
H10   1.365   -2.309  -1.161
H11   -1.068  -2.141  2.077
H12   0.203   -3.315  1.703
H13   -3.665  0.758   -0.468
C14   0.152   -0.440  0.163
H15   -3.047  1.717   -1.836
H16   2.440   2.744   2.141
O17   1.489   1.184   1.286
H18   2.228   -0.035  -0.198
C19   -1.109  0.258   0.675
H20   -1.882  -0.491  0.837
C21   -0.362  -2.472  1.315
H22   -2.617  -0.010  -1.653
C23   -2.815  0.926   -1.131
H24   1.537   -0.909  -2.247
C25   0.831   -1.616  -1.812
H26   1.107   1.245   -0.740
H27   0.350   -2.170  -2.613
C28   2.340   2.300   1.157

SMILES: COCC(CC(C)=O)(OC)OC

---

atom  x (Å)   y (Å)   z (Å)
O1    -0.296  1.642   0.743
H2    -1.805  -2.288  -2.589
H3    0.213   0.751   -2.648
H4    -2.856  -2.874  -1.272
H5    2.510   2.084   3.081
C6    1.006   0.018   -0.440
C7    1.592   2.102   2.506
C8    -1.116  -1.833  -0.623
C9    0.266   0.171   -1.747
C10   -0.163  -0.762  -0.961
H11   1.995   -0.423  -0.417
C12   -2.224  -2.058  -1.610
H13   -2.812  -1.146  -1.711
H14   0.746   1.802   3.119
O15   -0.986  -2.470  0.399
H16   1.408   3.094   2.105
O17   1.788   1.165   1.441
C18   0.734   1.027   0.624

SMILES: COC(=O)[C@@H]1C=C1C(C)=O

---

atom  x (Å)   y (Å)   z (Å)
H1    -1.730  1.667   0.359
Si2   0.578   0.787   0.334
H3    2.021   -2.075  0.086
H4    0.805   -3.080  0.919
H5    1.687   -1.788  1.784
H6    1.779   0.961   -0.508
C7    0.167   -1.087  0.451
H8    -2.006  1.499   -2.116
N9    -1.267  0.994   -1.648
C10   1.231   -2.082  0.838
O11   -0.975  -1.448  0.212
H12   -1.616  0.064   -1.456
H13   0.889   1.258   1.703
C14   -0.919  1.646   -0.379
H15   -0.646  2.685   -0.578

SMILES: CC(=O)[SiH2]CN

---

atom  x (Å)   y (Å)   z (Å)
H1    1.335   -1.131  1.513
C2    -0.326  0.254   1.735
H3    2.329   2.823   1.438
C4    1.928   1.814   1.478
H5    -0.060  1.240   -2.047
H6    0.402   -0.235  -2.926
C7    0.453   -0.770  0.994
P8    -1.296  -0.667  -1.191
O9    -0.332  2.767   2.415
C10   -1.587  -2.208  -2.146
S11   0.156   1.980   1.244
H12   0.814   -1.946  -0.689
C13   0.152   -1.214  -0.234
C14   -0.430  0.315   -2.485
O15   -0.110  0.155   3.107
H16   -2.340  -2.021  -2.909
H17   -0.379  1.013   3.476
H18   -1.387  0.225   1.472
H19   -1.964  -2.983  -1.481
H20   -0.675  -2.563  -2.628
H21   -1.142  0.569   -3.269
H22   2.346   1.209   0.676
H23   2.111   1.370   2.454

SMILES: CP(C)/C=C\[C@@H](O)[S@](C)=O

---

atom  x (Å)   y (Å)   z (Å)
H1    4.136   -0.098  0.222
C2    1.999   0.037   -0.159
C3    2.080   1.783   -1.485
H4    -1.617  -2.146  -1.248
H5    -0.223  -2.154  1.312
H6    -1.783  1.169   3.511
H7    -3.289  -0.428  -1.434
N8    -2.459  -0.406  -2.011
C9    -1.082  -0.565  0.083
H10   -3.356  -0.321  2.456
H11   -0.891  0.509   0.034
C12   -1.512  0.705   2.577
C13   3.362   1.531   -1.125
H14   -2.226  0.567   -2.151
H15   -0.464  -0.996  -1.913
C16   0.063   -1.297  0.715
H17   2.078   -1.681  1.080
H18   1.621   2.524   -2.113
H19   4.230   2.084   -1.436
O20   -2.277  -0.786  0.833
H21   -0.538  0.917   2.164
C22   1.372   -1.032  0.578
C23   -1.375  -1.084  -1.322
C24   -2.396  -0.112  2.003
O25   1.234   0.886   -0.910
C26   3.313   0.395   -0.263

SMILES: C=CO[C@@H](/C=C\c1ccco1)CN